Reaction energies, computed (gas phase, 298.15 K, machine-learned potential, ±0.03 eV)

reaction	heat of reaction (eV)
CC(=S)OCN(C)C + C (methane) ⇌ CC (ethane) + CN(C)COC=S	0.384
CC(=S)OCN(C)C + ClCl (chlorine) ⇌ CC(=S)OC(Cl)N(C)C + Cl (hydrogen chloride)	-1.342
CC(=S)OCN(C)C + ClCl (chlorine) ⇌ CN(C)COC(=S)CCl + Cl (hydrogen chloride)	-1.068